**Deprotonation enthalpies, computed (gas phase, 298.15 K, from a machine-learned potential, ±2 kJ/mol)**

Nc1ccc(-c2cccnc2N)cc1

| ion formed | atom | deprotonation enthalpy (kJ/mol) |
| --- | --- | --- |
| [NH-]c1ccc(-c2cccnc2N)cc1 | N | 1498 |
| [NH-]c1ncccc1-c1ccc(N)cc1 | N | 1509 |

O=S(=O)(CO)NCO

| ion formed | atom | deprotonation enthalpy (kJ/mol) |
| --- | --- | --- |
| O=S(=O)(C[O-])NCO | O | 1401 |
| O=S(=O)(CO)[N-]CO | N | 1414 |
| O=S(=O)([CH-]O)NCO | C | 1527 |

COC(=O)CC(F)(F)F

| ion formed | atom | deprotonation enthalpy (kJ/mol) |
| --- | --- | --- |
| COC(=O)[CH-]C(F)(F)F | C | 1472 |

COC(=O)C1CC(OC(C)=O)C(=O)O1

| ion formed | atom | deprotonation enthalpy (kJ/mol) |
| --- | --- | --- |
| COC(=O)[C-]1CC(OC(C)=O)C(=O)O1 | C | 1501 |
| COC(=O)C1C[C-](OC(C)=O)C(=O)O1 | C | 1505 |
| [CH2-]C(=O)OC1CC(C(=O)OC)OC1=O | C | 1510 |

SN1CCN(Br)CC1

| ion formed | atom | deprotonation enthalpy (kJ/mol) |
| --- | --- | --- |
| [S-]N1CCN(Br)CC1 | S | 1452 |

CC(O)C(O)c1ccc(Cl)cc1

| ion formed | atom | deprotonation enthalpy (kJ/mol) |
| --- | --- | --- |
| CC(O)C([O-])c1ccc(Cl)cc1 | O | 1474 |
| CC([O-])C(O)c1ccc(Cl)cc1 | O | 1480 |

CC(=O)Nc1cnc(CO)cn1

| ion formed | atom | deprotonation enthalpy (kJ/mol) |
| --- | --- | --- |
| CC(=O)[N-]c1cnc(CO)cn1 | N | 1430 |
| [CH2-]C(=O)Nc1cnc(CO)cn1 | C | 1498 |
| CC(=O)Nc1cnc(C[O-])cn1 | O | 1525 |

C=CCC(=O)CBr

| ion formed | atom | deprotonation enthalpy (kJ/mol) |
| --- | --- | --- |
| C=C[CH-]C(=O)CBr | C | 1438 |
| C=CCC(=O)[CH-]Br | C | 1483 |

C#Cc1cc(O)no1

| ion formed | atom | deprotonation enthalpy (kJ/mol) |
| --- | --- | --- |
| C#Cc1cc([O-])no1 | O | 1420 |
| [C-]#Cc1cc(O)no1 | C | 1501 |

CC(=O)C1CCN(c2ccccc2)CC1

| ion formed | atom | deprotonation enthalpy (kJ/mol) |
| --- | --- | --- |
| [CH2-]C(=O)C1CCN(c2ccccc2)CC1 | C | 1514 |
| CC(=O)[C-]1CCN(c2ccccc2)CC1 | C | 1517 |